# Proton affinities, computed (gas phase, 298.15 K, machine-learned potential, ±0.02 eV)

## CN(C=CC1CO1)CCC#N

{"ion_formed": "C[NH+](C=CC1CO1)CCC#N", "atom": "N", "proton_affinity_ev": 9.448}
{"ion_formed": "CN(C=CC1CO1)CCC#[NH+]", "atom": "N", "proton_affinity_ev": 8.523}

## CC(=CN)C1CCC1

{"ion_formed": "CC(=C[NH3+])C1CCC1", "atom": "N", "proton_affinity_ev": 9.367}

## CC(C)(C)C1CCCC(CO)N1

{"ion_formed": "CC(C)(C)C1CCCC(CO)[NH2+]1", "atom": "N", "proton_affinity_ev": 10.262}

## CN(CF)C(=O)CC(N)=O

{"ion_formed": "CN(CF)C(=[OH+])CC(N)=O", "atom": "O", "proton_affinity_ev": 9.515}
{"ion_formed": "CN(CF)C(=O)CC(N)=[OH+]", "atom": "O", "proton_affinity_ev": 9.507}

## CP(C)NC(C(=O)O)c1ccc([N+](=O)[O-])cc1

{"ion_formed": "C[PH+](C)NC(C(=O)O)c1ccc([N+](=O)[O-])cc1", "atom": "P", "proton_affinity_ev": 9.932}
{"ion_formed": "CP(C)[NH2+]C(C(=O)O)c1ccc([N+](=O)[O-])cc1", "atom": "N", "proton_affinity_ev": 9.419}

## CC(=O)Nc1cccc(CC(=O)O)c1

{"ion_formed": "CC(=[OH+])Nc1cccc(CC(=O)O)c1", "atom": "O", "proton_affinity_ev": 9.604}

## FC(COc1ccccc1)c1ccccc1

{"ion_formed": "FC(C[OH+]c1ccccc1)c1ccccc1", "atom": "O", "proton_affinity_ev": 8.474}

## C=COS(C)(=O)=O

{"ion_formed": "C=COS(C)(=O)=[OH+]", "atom": "O", "proton_affinity_ev": 8.111}
{"ion_formed": "C=C[OH+]S(C)(=O)=O", "atom": "O", "proton_affinity_ev": 7.464}